A distorted molecule, calculated positions (Å), displacements from the relaxed shape (Å), forces (kJ/mol/Å, ±0.9) and work on the way back, half of force times distance (kJ/mol). Atoms in the order of the SMILES, hydrogens last

C=C[C@@H](N/C=C/CCl)N(C)C:

C1: at (-2.466, -2.081, -0.613); moved by (-0.058, 0.008, -0.001); force (474.5, 173.2, -35.5); work (13.0)
C2: at (-2.165, -1.263, 0.392); moved by (0.019, 0.014, -0.027); force (-272.4, -20.3, 56.0); work (3.5)
C3: at (-0.901, -0.581, 0.558); moved by (-0.002, -0.045, -0.122); force (23.6, 113.2, 606.3); work (39.6)
N4: at (-0.070, -0.509, -0.502); moved by (-0.012, 0.023, -0.003); force (37.1, -112.9, -10.9); work (1.5)
C5: at (1.243, -0.497, -0.381); moved by (-0.069, -0.011, 0.039); force (660.0, 87.5, -336.6); work (29.8)
C6: at (2.201, -0.104, -1.478); moved by (0.046, -0.005, -0.087); force (-353.7, -173.4, 551.2); work (31.7)
C7: at (3.669, -0.205, -1.296); moved by (0.051, -0.011, -0.075); force (-269.2, -139.1, 387.9); work (20.6)
Cl8: at (4.309, -1.464, -2.213); moved by (-0.026, 0.075, -0.001); force (136.2, -185.8, -157.5); work (8.7)
N9: at (-1.211, 0.773, 1.230); moved by (0.000, 0.009, -0.036); force (16.2, -43.1, 87.2); work (1.8)
C10: at (-1.914, 1.656, 0.338); moved by (-0.008, 0.010, -0.006); force (-5.3, -37.6, -173.3); work (-0.4)
C11: at (-0.037, 1.475, 1.862); moved by (-0.004, 0.052, 0.058); force (114.1, -291.9, -333.8); work (17.5)
H12: at (-3.307, -2.585, -0.641); moved by (0.047, 0.015, 0.073); force (-394.7, -218.3, -24.1); work (11.8)
H13: at (-1.681, -2.319, -1.364); moved by (-0.030, -0.048, -0.003); force (-73.0, 23.9, 48.2); work (-0.4)
H14: at (-2.950, -1.040, 1.201); moved by (-0.002, 0.079, 0.031); force (136.5, -38.8, -123.6); work (3.6)
H15: at (-0.376, -1.134, 1.466); moved by (-0.037, -0.055, 0.018); force (-61.1, 88.3, -177.9); work (2.9)
H16: at (-0.476, -0.127, -1.278); moved by (-0.003, 0.026, 0.058); force (-80.4, 96.3, -243.3); work (5.7)
H17: at (1.718, -0.895, 0.544); moved by (0.009, -0.051, 0.019); force (-74.2, 37.2, -62.8); work (1.9)
H18: at (1.730, 0.228, -2.344); moved by (-0.046, -0.021, 0.000); force (-27.6, 57.4, -158.1); work (0.0)
H19: at (4.077, 0.684, -1.527); moved by (-0.066, -0.011, 0.029); force (182.6, 271.6, -86.1); work (8.8)
H20: at (3.881, -0.438, -0.181); moved by (-0.009, -0.028, 0.010); force (-27.4, 49.5, -169.0); work (1.4)
H21: at (-1.265, 1.934, -0.551); moved by (0.007, -0.035, -0.056); force (-54.9, 18.5, 68.8); work (2.4)
H22: at (-2.833, 1.201, -0.095); moved by (-0.047, 0.052, -0.037); force (66.3, -18.5, 32.1); work (2.6)
H23: at (-2.304, 2.540, 0.812); moved by (-0.077, 0.002, -0.068); force (37.5, 45.5, 40.6); work (2.8)
H24: at (-0.387, 2.318, 2.341); moved by (-0.044, 0.005, -0.009); force (-58.9, 165.5, 101.8); work (-1.3)
H25: at (0.684, 1.763, 0.980); moved by (0.002, 0.036, -0.048); force (-80.9, -19.5, 171.6); work (4.6)
H26: at (0.492, 0.770, 2.558); moved by (0.018, 0.015, 0.057); force (-51.3, 71.6, -59.3); work (1.6)

Sum of the work: 215.6 kJ/mol. Energy above the relaxed shape: 221.2 kJ/mol